# Tautomers (computed, gas phase, 298.15 K, from a machine-learned potential, ±0.5 kcal/mol)

tautomer A,tautomer B,ΔH (A to B) (kcal/mol),ΔG (A to B) (kcal/mol)
COc1cc(O)nc(C(C)C)n1,COC1=NC(C(C)C)=NC(=O)C1,15.9,15.3
COc1cc(O)nc(C(C)C)n1,COC1=CC(O)=NC(=C(C)C)N1,25.2,23.9
COc1cc(O)nc(C(C)C)n1,COC1=CC(=O)NC(=C(C)C)N1,18.7,16.9